# Computed enthalpies of isomers (isolated molecules, 298.15 K)

## C10H17ClN4O3S2Si (±0.3 kcal/mol)

isomer	enthalpy above the lowest of these (kcal/mol)
C[Si](C)(C)N1[C@@H](Cl)N(C(=O)O)[C@@H](S)[C@]1(O)Nc1ccns1	0.0
C[Si](C)(C)N1[C@@H](Cl)N(C(=O)O)[C@H](S)[C@@]1(O)Nc1ccns1	0.2
C[Si](C)(C)N1[C@@H](Cl)N(C(=O)O)[C@@H](S)[C@@]1(O)Nc1ccns1	1.9
C[Si](C)(C)N1[C@@H](Cl)N(C(=O)O)[C@H](S)[C@]1(O)Nc1ccns1	2.0

## C13H14O4 (±0.7 kcal/mol)

isomer	enthalpy above the lowest of these (kcal/mol)
CC(=O)CCC(=O)OC(=O)Cc1ccccc1	0.0
O=C(O)C[C@@H]1CC[C@@H](Oc2ccccc2)C1=O	7.2
CC(=O)O/C=C/C(=O)OCc1ccc(C)cc1	11.7
CC(=O)OC/C=C/c1cccc(OC(C)=O)c1	11.8
COC(=O)C/C=C\c1cccc(OC(C)=O)c1	13.8
COc1ccc([C@@H]2COC(=O)[C@H]2C(C)=O)cc1	16.5
COc1ccc(/C=C/[C@@H](C=O)CC(=O)O)cc1	26.0
COc1ccc(CC(=O)/C=C(\O)C(C)=O)cc1	26.9
COc1ccc(/C=C/C(=O)COC(C)=O)cc1	28.5
C=CO[C@@H](/C=C/C(=O)OC)Oc1ccccc1	51.9
COc1ccc(CC(=O)C(=O)C[C@@H]2CO2)cc1	59.7
C=C[C@@H](O/C=C\Oc1ccccc1)C(=O)OC	59.9

## C11H19N3O3S (±0.3 kcal/mol)

isomer	enthalpy above the lowest of these (kcal/mol)
O=C(O[C@@H]1CNC[C@H]2NSC[C@@H]21)[C@@H]1NCCCO1	0.0
O=C(O[C@@H]1CNC[C@@H]2NSC[C@H]21)[C@H]1NCCCO1	1.7
O=C(O[C@@H]1CNC[C@@H]2NSC[C@H]21)[C@@H]1NCCCO1	2.1

## C10H9FO (±0.2 kcal/mol)

isomer	enthalpy above the lowest of these (kcal/mol)
CC(=O)/C=C/c1ccc(F)cc1	0.0
CC(=O)/C=C\c1ccc(F)cc1	5.0